Computed positions (Å), a relaxed molecule. Atoms in the order of the SMILES, hydrogens last

## C[S@](=O)c1ncccn1

Angles: C1–S2–O3 107°, C1–S2–C4 94°, O3–S2–C4 109°, S2–C4–N5 115°, S2–C4–N9 117°, N5–C4–N9 128°, C4–N5–C6 115°, N5–C6–C7 122°, C6–C7–C8 117°, C7–C8–N9 122°, C4–N9–C8 115°

15
C[S@](=O)c1ncccn1
C 0.105 -1.563 2.056
S 0.004 -2.118 0.343
O 1.304 -2.716 0.002
C -0.060 -0.433 -0.337
N -1.155 0.254 -0.015
C -1.243 1.471 -0.553
C -0.262 1.975 -1.397
C 0.823 1.153 -1.657
N 0.935 -0.071 -1.128
H 1.029 -1.004 2.179
H 0.123 -2.464 2.665
H -0.769 -0.958 2.284
H -2.122 2.048 -0.300
H -0.343 2.958 -1.833
H 1.629 1.469 -2.307